Calculated bond dissociation enthalpy by substituent (gas phase, 298.15 K, machine-learned potential, ±2 kJ/mol)

substituent,molecule,product,bond dissociation enthalpy (kJ/mol)
methylthio,CSC(N)C(=O)NCC(C)C,CSC(N)C([NH])=O + [CH2]C(C)C,410
H,CC(C)CNC(=O)CN,[CH2]C(C)C + [NH]C(=O)CN,411
tert-butyl,CC(C)CNC(=O)C(N)C(C)(C)C,[CH2]C(C)C + CC(C)(C)C(N)C([NH])=O,411
fluoro,CC(C)CNC(=O)C(N)F,[CH2]C(C)C + [NH]C(=O)C(N)F,413
isopropyl,CC(C)CNC(=O)C(N)C(C)C,[CH2]C(C)C + CC(C)C(N)C([NH])=O,413
bromo,CC(C)CNC(=O)C(N)Br,[CH2]C(C)C + [NH]C(=O)C(N)Br,413
methyl,CC(C)CNC(=O)C(C)N,[CH2]C(C)C + CC(N)C([NH])=O,413
ethyl,CCC(N)C(=O)NCC(C)C,CCC(N)C([NH])=O + [CH2]C(C)C,413
ethynyl,C#CC(N)C(=O)NCC(C)C,C#CC(N)C([NH])=O + [CH2]C(C)C,414
chloro,CC(C)CNC(=O)C(N)Cl,[CH2]C(C)C + [NH]C(=O)C(N)Cl,414
phenyl,CC(C)CNC(=O)C(N)c1ccccc1,[CH2]C(C)C + [NH]C(=O)C(N)c1ccccc1,414
cyclopropyl,CC(C)CNC(=O)C(N)C1CC1,[CH2]C(C)C + [NH]C(=O)C(N)C1CC1,415
trifluoromethyl,CC(C)CNC(=O)C(N)C(F)(F)F,[CH2]C(C)C + [NH]C(=O)C(N)C(F)(F)F,416
carbamoyl,CC(C)CNC(=O)C(N)C(N)=O,[CH2]C(C)C + [NH]C(=O)C(N)C(N)=O,417
methoxy,COC(N)C(=O)NCC(C)C,COC(N)C([NH])=O + [CH2]C(C)C,418
dimethylamino,CC(C)CNC(=O)C(N)N(C)C,[CH2]C(C)C + CN(C)C(N)C([NH])=O,418
vinyl,C=CC(N)C(=O)NCC(C)C,C=CC(N)C([NH])=O + [CH2]C(C)C,418
mercapto,CC(C)CNC(=O)C(N)S,[CH2]C(C)C + [NH]C(=O)C(N)S,418
cyano,CC(C)CNC(=O)C(N)C#N,[CH2]C(C)C + N#CC(N)C([NH])=O,418
acetyl,CC(=O)C(N)C(=O)NCC(C)C,CC(=O)C(N)C([NH])=O + [CH2]C(C)C,419
hydroxymethyl,CC(C)CNC(=O)C(N)CO,[CH2]C(C)C + [NH]C(=O)C(N)CO,419
acetoxy,CC(=O)OC(N)C(=O)NCC(C)C,CC(=O)OC(N)C([NH])=O + [CH2]C(C)C,420
methoxycarbonyl,COC(=O)C(N)C(=O)NCC(C)C,COC(=O)C(N)C([NH])=O + [CH2]C(C)C,420
amino,CC(C)CNC(=O)C(N)N,[CH2]C(C)C + [NH]C(=O)C(N)N,420
aminomethyl,CC(C)CNC(=O)C(N)CN,[CH2]C(C)C + [NH]C(=O)C(N)CN,422
methylsulfonyl,CC(C)CNC(=O)C(N)S(C)(=O)=O,[CH2]C(C)C + CS(=O)(=O)C(N)C([NH])=O,422
carboxy,CC(C)CNC(=O)C(N)C(=O)O,[CH2]C(C)C + [NH]C(=O)C(N)C(=O)O,422
benzyl,CC(C)CNC(=O)C(N)Cc1ccccc1,[CH2]C(C)C + [NH]C(=O)C(N)Cc1ccccc1,423
nitro,CC(C)CNC(=O)C(N)[N+](=O)[O-],[CH2]C(C)C + [NH]C(=O)C(N)[N+](=O)[O-],423
hydroxy,CC(C)CNC(=O)C(N)O,[CH2]C(C)C + [NH]C(=O)C(N)O,423
acetamido,CC(=O)NC(N)C(=O)NCC(C)C,CC(=O)NC(N)C([NH])=O + [CH2]C(C)C,425
formyl,CC(C)CNC(=O)C(N)C=O,[CH2]C(C)C + [NH]C(=O)C(N)C=O,429

substituent,molecule,product,bond dissociation enthalpy (kJ/mol)
dimethylamino,CC(=O)CCC(C=O)N(C)C,CC(=O)CCC([C]=O)N(C)C + [H],366
2-oxopropyl,CC(=O)CCC(C=O)CC(C)=O,CC(=O)CCC([C]=O)CC(C)=O + [H],373
methyl,CC(=O)CCC(C)C=O,CC(=O)CCC(C)[C]=O + [H],373
H,CC(=O)CCCC=O,CC(=O)CCC[C]=O + [H],374
cyclopropyl,CC(=O)CCC(C=O)C1CC1,CC(=O)CCC([C]=O)C1CC1 + [H],375
4-fluorophenyl,CC(=O)CCC(C=O)c1ccc(F)cc1,CC(=O)CCC([C]=O)c1ccc(F)cc1 + [H],377
4-nitrophenyl,CC(=O)CCC(C=O)c1ccc([N+](=O)[O-])cc1,CC(=O)CCC([C]=O)c1ccc([N+](=O)[O-])cc1 + [H],377

substituent,molecule,product,bond dissociation enthalpy (kJ/mol)
dimethylamino,CN(C)c1cccc(OCC=O)c1,CN(C)c1[c]c(OCC=O)ccc1 + [H],463
carbamoyl,NC(=O)c1cccc(OCC=O)c1,NC(=O)c1[c]c(OCC=O)ccc1 + [H],464
tert-butyl,CC(C)(C)c1cccc(OCC=O)c1,CC(C)(C)c1[c]c(OCC=O)ccc1 + [H],464
methylthio,CSc1cccc(OCC=O)c1,CSc1[c]c(OCC=O)ccc1 + [H],467
isopropyl,CC(C)c1cccc(OCC=O)c1,CC(C)c1[c]c(OCC=O)ccc1 + [H],467
benzyl,O=CCOc1cccc(Cc2ccccc2)c1,O=CCOc1[c]c(Cc2ccccc2)ccc1 + [H],468
vinyl,C=Cc1cccc(OCC=O)c1,C=Cc1[c]c(OCC=O)ccc1 + [H],468
aminomethyl,NCc1cccc(OCC=O)c1,NCc1[c]c(OCC=O)ccc1 + [H],469
phenyl,O=CCOc1cccc(-c2ccccc2)c1,O=CCOc1[c]c(-c2ccccc2)ccc1 + [H],469
ethyl,CCc1cccc(OCC=O)c1,CCc1[c]c(OCC=O)ccc1 + [H],469
acetyl,CC(=O)c1cccc(OCC=O)c1,CC(=O)c1[c]c(OCC=O)ccc1 + [H],469
cyclopropyl,O=CCOc1cccc(C2CC2)c1,O=CCOc1[c]c(C2CC2)ccc1 + [H],470
methyl,Cc1cccc(OCC=O)c1,Cc1[c]c(OCC=O)ccc1 + [H],470
acetamido,CC(=O)Nc1cccc(OCC=O)c1,CC(=O)Nc1[c]c(OCC=O)ccc1 + [H],470
H,O=CCOc1ccccc1,O=CCOc1[c]cccc1 + [H],470
methoxy,COc1cccc(OCC=O)c1,COc1[c]c(OCC=O)ccc1 + [H],471
acetoxy,CC(=O)Oc1cccc(OCC=O)c1,CC(=O)Oc1[c]c(OCC=O)ccc1 + [H],471
mercapto,O=CCOc1cccc(S)c1,O=CCOc1[c]c(S)ccc1 + [H],473
amino,Nc1cccc(OCC=O)c1,Nc1[c]c(OCC=O)ccc1 + [H],474
methoxycarbonyl,COC(=O)c1cccc(OCC=O)c1,COC(=O)c1[c]c(OCC=O)ccc1 + [H],474
hydroxymethyl,O=CCOc1cccc(CO)c1,O=CCOc1[c]c(CO)ccc1 + [H],475
carboxy,O=CCOc1cccc(C(=O)O)c1,O=CCOc1[c]c(C(=O)O)ccc1 + [H],476
hydroxy,O=CCOc1cccc(O)c1,O=CCOc1[c]c(O)ccc1 + [H],476
methylsulfonyl,CS(=O)(=O)c1cccc(OCC=O)c1,CS(=O)(=O)c1[c]c(OCC=O)ccc1 + [H],477
ethynyl,C#Cc1cccc(OCC=O)c1,C#Cc1[c]c(OCC=O)ccc1 + [H],477
bromo,O=CCOc1cccc(Br)c1,O=CCOc1[c]c(Br)ccc1 + [H],477
trifluoromethyl,O=CCOc1cccc(C(F)(F)F)c1,O=CCOc1[c]c(C(F)(F)F)ccc1 + [H],478
chloro,O=CCOc1cccc(Cl)c1,O=CCOc1[c]c(Cl)ccc1 + [H],479
cyano,N#Cc1cccc(OCC=O)c1,N#Cc1[c]c(OCC=O)ccc1 + [H],480
formyl,O=CCOc1cccc(C=O)c1,O=CCOc1[c]c(C=O)ccc1 + [H],482
nitro,O=CCOc1cccc([N+](=O)[O-])c1,O=CCOc1[c]c([N+](=O)[O-])ccc1 + [H],483
fluoro,O=CCOc1cccc(F)c1,O=CCOc1[c]c(F)ccc1 + [H],484